**Heart cut from silver, Ag34, calculated**

Root-mean-square spreads of the atoms along three axes (Å): as cut 3.4 × 3.1 × 1.3, relaxed 2.8 × 2.5 × 1.7

Energy released: 5.8 eV, error not measured

As cut (Å):
Ag -6.10 0.01 6.08
Ag -6.09 2.05 4.08
Ag -6.08 2.02 8.11
Ag -4.07 -2.03 6.11
Ag -4.09 -0.02 0.03
Ag -4.06 0.00 4.06
Ag -4.08 0.01 8.13
Ag -4.08 2.06 2.02
Ag -4.07 1.99 6.05
Ag -4.03 2.04 10.16
Ag -2.02 -2.02 4.03
Ag -2.07 -0.02 -2.04
Ag -2.04 -0.03 2.02
Ag -2.05 -0.02 6.07
Ag -2.05 -0.03 10.14
Ag -2.06 2.04 0.02
Ag -2.01 2.03 4.07
Ag -2.04 2.03 8.10
Ag -0.02 0.02 0.00
Ag 0.00 0.02 4.07
Ag -0.05 -0.02 8.13
Ag -0.02 2.01 -1.98
Ag -0.00 2.03 2.06
Ag 0.02 2.03 6.09
Ag 2.07 -2.04 8.09
Ag 2.02 0.06 2.03
Ag 2.06 -0.04 6.09
Ag 2.03 0.01 10.17
Ag 2.03 2.05 4.05
Ag 2.03 2.04 8.12
Ag 4.08 0.01 4.05
Ag 4.08 0.02 8.09
Ag 4.06 2.02 6.07
Ag 6.08 0.04 6.09

Relaxed (Å):
Ag (-4.87, 1.04, 5.29); Ag (-5.23, 3.82, 5.05); Ag (-4.49, 2.83, 7.50); Ag (-3.24, -1.76, 5.45); Ag (-4.55, -0.26, 2.66); Ag (-2.45, 0.45, 4.27); Ag (-2.77, 0.60, 7.17); Ag (-3.94, 2.54, 3.00); Ag (-2.66, 2.98, 5.42); Ag (-2.65, 2.21, 9.43); Ag (-0.48, -2.06, 4.76); Ag (-3.25, -1.13, 0.18); Ag (-2.24, -1.84, 2.66); Ag (-0.28, 0.83, 5.79); Ag (-1.15, -0.05, 9.51); Ag (-2.25, 0.96, 1.53); Ag (-1.00, 2.71, 3.26); Ag (-1.91, 4.22, 7.67); Ag (-0.40, -1.07, 0.65); Ag (0.00, -0.01, 3.08); Ag (-1.13, -1.67, 7.32); Ag (-1.43, 0.83, -1.01); Ag (0.46, 1.68, 1.00); Ag (0.08, 3.56, 5.71); Ag (1.50, -2.53, 6.80); Ag (2.55, 0.08, 2.17); Ag (1.97, -0.68, 4.85); Ag (0.41, -2.39, 9.45); Ag (1.64, 2.17, 3.75); Ag (-0.13, 2.22, 8.17); Ag (4.07, 0.97, 4.50); Ag (1.24, -0.17, 8.08); Ag (2.24, 1.84, 6.46); Ag (3.71, -0.54, 6.91)

* * *

**Horse cut from copper, Cu60**

Root-mean-square spreads of the atoms along three axes (Å): as cut 5.7 × 2.7 × 1.7, relaxed 3.0 × 2.2 × 2.2

Energy released: 22.4 eV, error not measured

* * *

**Horse cut from silicon, H82Si74, heated, 1.5 ps at each temperature**

temperature (K),bonds left from before heating,pieces,outcome
300,100%,1,holds its shape
700,100%,1,holds its shape
1100,100%,1,holds its shape
1600,100%,1,holds its shape
2200,100%,1,holds its shape

* * *

**Mushroom cut from germanium, Ge35H34, heated, 1.5 ps at each temperature**

temperature (K): 300, 700, 1100, 1600, 2200
bonds left from before heating: 100%, 100%, 100%, 100%, 97%
pieces: 1, 1, 1, 1, 2
outcome: holds its shape, holds its shape, holds its shape, holds its shape, loses a piece

Pieces at the end of 2200 K: Ge35H33 and H

* * *

**Pyramid cut from zinc sulfide, Zn10S10, heated, 1.5 ps at each temperature**

{"temperature (K)": "300", "bonds left from before heating": "93%", "pieces": "1", "outcome": "bends but holds"}
{"temperature (K)": "700", "bonds left from before heating": "93%", "pieces": "1", "outcome": "bends but holds"}
{"temperature (K)": "1100", "bonds left from before heating": "87%", "pieces": "1", "outcome": "bends but holds"}
{"temperature (K)": "1600", "bonds left from before heating": "83%", "pieces": "1", "outcome": "rearranges"}
{"temperature (K)": "2200", "bonds left from before heating": "67%", "pieces": "1", "outcome": "loses its order and draws into a ball"}

* * *

**Wagon cut from silicon, H32Si22**

Root-mean-square spreads of the atoms along three axes (Å): as cut 4.8 × 3.1 × 1.6, relaxed 3.5 × 2.9 × 1.7

Energy released: 10.2 eV, ±2%